## Calculated conformers of CC(=O)N[C@@H]1[C@@H]2CCCC[C@@H]21 (gas phase, atoms numbered as in the SMILES, hydrogens last, ±0.4 kJ/mol)

| conformer | shape | ΔE (kJ/mol) |
| --- | --- | --- |
| 1 | C1-C2-N4-C5 173°; C2-N4-C5-C6 155° | 0.00 |
| 2 | C1-C2-N4-C5 4°; C2-N4-C5-C6 145° | 5.28 |
| 3 | C1-C2-N4-C5 173°; C2-N4-C5-C6 145° | 12.30 |
| 4 | C1-C2-N4-C5 6°; C2-N4-C5-C6 -78° | 13.27 |